Computed bonds broken and formed (isolated molecules, 298.15 K, bond dissociation enthalpies in kJ/mol, ±2 kJ/mol)

CC(=O)NCC(CCC#N)C(C)C + hydrogen bromide (Br) -> bromomethane (CBr) + CCC(CCC#N)CNC(C)=O: ΔH 20.0 kJ/mol
  broken: C-C in CC(=O)NCC(CCC#N)C(C)C 360.8, Br-H in hydrogen bromide (Br) 364.7
  formed: C-Br in bromomethane (CBr) 293.5, C-H in CCC(CCC#N)CNC(C)=O 412.0

C=CC(F)OC=N + chloromethane (CCl) -> fluoromethane (CF) + C=CC(Cl)OC=N: ΔH 26.9 kJ/mol
  broken: F-C in C=CC(F)OC=N 423.0, C-Cl in chloromethane (CCl) 349.7
  formed: F-C in fluoromethane (CF) 461.5, C-Cl in C=CC(Cl)OC=N 284.3

N#Cc1nc(C(N)=O)co1 + hydrogen fluoride (F) -> NF + N#Cc1nc(C=O)co1: ΔH 328.4 kJ/mol
  broken: N-C in N#Cc1nc(C(N)=O)co1 438.2, F-H in hydrogen fluoride (F) 570.3
  formed: N-F in NF 291.8, C-H in N#Cc1nc(C=O)co1 388.3

O=Cc1cnccc1F + hydrogen fluoride (F) -> O=CF + Fc1ccncc1: ΔH -4.8 kJ/mol
  broken: C-C in O=Cc1cnccc1F 413.2, F-H in hydrogen fluoride (F) 570.3
  formed: C-F in O=CF 504.0, C-H in Fc1ccncc1 484.3

CC(=O)C(C)(N)O + ammonia (N) -> hydrazine (NN) + CC(=O)C(C)O: ΔH 147.7 kJ/mol
  broken: N-C in CC(=O)C(C)(N)O 301.1, N-H in ammonia (N) 448.6
  formed: N-N in hydrazine (NN) 273.5, C-H in CC(=O)C(C)O 328.5